# Calculated electron affinities of radicals (isolated molecules, 298.15 K, ±0.02 eV)

radical	anion	electron affinity (eV)
C#C[CH]C(=O)C=CO	C#C[CH-]C(=O)C=CO	2.488
C#C[CH]C(=O)C=C(O)C=C	C#C[CH-]C(=O)C=C(O)C=C	2.560
C#CCC(=O)C=C[O]	C#CCC(=O)C=C[O-]	3.063
C#CCC(O)=CC(=O)[CH]C(=O)OC	C#CCC(O)=CC(=O)[CH-]C(=O)OC	3.106
C#CCC(=O)C=C([O])C=C	C#CCC(=O)C=C([O-])C=C	3.165
C#CCC([O])=CC(=O)CC(=O)OC	C#CCC([O-])=CC(=O)CC(=O)OC	3.235
[C]#CCC(=O)C=CO	[C-]#CCC(=O)C=CO	3.343
[C]#CCC(=O)C=C(O)C=C	[C-]#CCC(=O)C=C(O)C=C	3.350
[C]#CCC(O)=CC(=O)CC(=O)OC	[C-]#CCC(O)=CC(=O)CC(=O)OC	3.594